## Proton affinities of ONc1c[nH]nc1SCc1ccccc1, computed (gas phase, 298.15 K, ±3 kJ/mol)

| ion formed | atom | proton affinity (kJ/mol) |
| --- | --- | --- |
| ONc1c[nH][nH+]c1SCc1ccccc1 | N | 929 |
| O[NH2+]c1c[nH]nc1SCc1ccccc1 | N | 916 |
| ONc1c[nH]nc1[SH+]Cc1ccccc1 | S | 867 |